Electron affinities of radicals (computed, gas phase, 298.15 K, ±0.6 kcal/mol):

radical: anion, electron affinity (kcal/mol)
CC(=O)OC(=C[CH]C(=O)O)C1CC1: CC(=O)OC(=C[CH-]C(=O)O)C1CC1, 44.6
[CH2]C(=O)NC=C(CF)C1CC1: [CH2-]C(=O)NC=C(CF)C1CC1, 47.1
[CH2]C(=O)OC(=C[Si](C)(C)C)C1CC1: [CH2-]C(=O)OC(=C[Si](C)(C)C)C1CC1, 50.8
CC(=O)[N]C=C(CF)C1CC1: CC(=O)[N-]C=C(CF)C1CC1, 62.5
[CH2]C(=O)OC(=CCC(=O)O)C1CC1: [CH2-]C(=O)OC(=CCC(=O)O)C1CC1, 69.1
CC(=O)OC(=CCC([O])=O)C1CC1: CC(=O)OC(=CCC(=O)[O-])C1CC1, 83.4